## Bonds broken and formed (computed, gas phase, 298.15 K, bond dissociation enthalpies in kJ/mol, ±1.9 kJ/mol)

C#CCC(N)C#N + [H][H] -> CC(N)C#N + C#C
Broken: C-C in C#CCC(N)C#N 527.2, H-H in [H][H] 435.4
Formed: C-H in CC(N)C#N 432.6, C-H in C#C 557.2
ΔH = 962.6 - 989.8 = -27.2 kJ/mol

C#CCC(N)CC + ClCl -> C#CCC(N)(Cl)CC + Cl
Broken: C-H in C#CCC(N)CC 385.9, Cl-Cl in ClCl 242.0
Formed: C-Cl in C#CCC(N)(Cl)CC 346.2, H-Cl in Cl 431.1
ΔH = 627.9 - 777.3 = -149.4 kJ/mol